**Proton affinities of OC1COC(S)C1, computed (isolated molecules, 298.15 K, from a machine-learned potential, ±0.4 kcal/mol)**

{"ion_formed": "OC1COC([SH2+])C1", "atom": "S", "proton_affinity_kcal_per_mol": 197.9}
{"ion_formed": "OC1C[OH+]C(S)C1", "atom": "O", "proton_affinity_kcal_per_mol": 196.7}
{"ion_formed": "[OH2+]C1COC(S)C1", "atom": "O", "proton_affinity_kcal_per_mol": 195.1}